Conformers of Cc1cc[nH]c1S(=O)(=O)c1ccoc1NO (computed, isolated molecules, atoms numbered as in the SMILES, hydrogens last, ±0.1 kcal/mol):

| conformer | shape | relative energy (kcal/mol) |
| --- | --- | --- |
| 1 | N5-C6-S7-O8 4°; C6-S7-C10-C11 70°; O13-C14-N15-O16 53°; C14-N15-O16-H26 -116°; hydrogen bond N15-H···O9 2.07 Å | 0.00 |
| 2 | N5-C6-S7-O8 179°; C6-S7-C10-C11 87°; O13-C14-N15-O16 -142°; C14-N15-O16-H26 -87°; hydrogen bond N5-H···O16 2.07 Å; hydrogen bond O16-H···O9 1.92 Å | 0.36 |
| 3 | N5-C6-S7-O8 2°; C6-S7-C10-C11 68°; O13-C14-N15-O16 119°; C14-N15-O16-H26 85°; hydrogen bond O16-H···O9 1.93 Å | 0.95 |
| 4 | N5-C6-S7-O8 25°; C6-S7-C10-C11 -91°; O13-C14-N15-O16 -107°; C14-N15-O16-H26 -83°; hydrogen bond O16-H···O8 1.96 Å | 1.04 |